One bond to hydrogen stretched or pressed, computed positions (Å) and forces (eV/Å, ±0.009). Atoms in the order of the SMILES, hydrogens last

molecule                        bond     relaxed length (Å)  length (Å)  force on H, away from its neighbour (eV/Å)  energy above the relaxed shape (eV)
N=C(CBr)OCCC(=O)O               C7–H16   1.088               1.001       3.776                                       0.152
COCC1=C[C@@H]2CC[C@H]1C2        C1–H13   1.095               0.964       6.183                                       0.356
C#C[C@@H]1C=CCC[C@@H]1c1ccccc1  C13–H27  1.081               1.297       -4.172                                      0.554
C/C=C\[C@@H]1C[C@H]1N           C6–H16   1.086               1.303       -3.839                                      0.515
CC/C=C/[C@@H]1C[C@H]1C1CCC1     C7–H22   1.084               0.998       3.785                                       0.150
C=C(/C=C\CC(C)=O)CF             C4–H14   1.084               1.192       -2.722                                      0.164

N=C(CBr)OCCC(=O)O

18
positions, forces
N -2.268 0.854 -0.748 -0.006 0.009 -0.008
C -1.339 0.073 -1.092 0.020 -0.012 -0.008
C -1.065 -0.598 -2.414 -0.020 0.001 0.012
Br -2.444 -0.287 -3.723 0.006 -0.001 0.001
O -0.360 -0.294 -0.243 0.008 -0.018 -0.001
C -0.399 0.333 1.043 -0.024 0.064 0.028
C 0.765 -0.218 1.823 0.120 3.569 -0.086
C 2.089 0.237 1.270 -0.040 0.060 0.022
O 2.267 1.207 0.585 0.025 0.038 -0.030
O 3.093 -0.571 1.668 -0.023 -0.024 0.021
H -2.903 1.003 -1.526 -0.003 0.003 0.000
H -0.987 -1.672 -2.277 0.000 0.005 0.000
H -0.137 -0.221 -2.830 0.007 -0.001 -0.003
H -0.325 1.411 0.916 -0.012 0.008 -0.004
H -1.346 0.103 1.528 0.011 0.003 -0.010
H 0.744 -1.218 1.853 -0.091 -3.774 0.099
H 0.712 0.134 2.856 0.004 0.064 -0.016
H 3.905 -0.192 1.309 0.020 0.006 -0.018

COCC1=C[C@@H]2CC[C@H]1C2

24
positions, forces
C 0.319 1.054 -3.042 -2.623 -5.201 -0.201
O 1.186 0.076 -2.512 0.078 -0.209 0.046
C 1.572 0.375 -1.182 0.019 0.034 -0.023
C 0.446 0.277 -0.210 0.013 -0.018 0.000
C 0.063 1.166 0.717 -0.019 0.005 0.025
C -0.980 0.498 1.587 0.020 0.017 -0.017
C -0.218 -0.573 2.417 0.002 -0.004 0.009
C 0.217 -1.599 1.337 0.012 0.009 -0.001
C -0.353 -0.989 0.027 -0.007 0.000 -0.001
C -1.670 -0.397 0.546 -0.026 0.011 -0.010
H -0.625 1.098 -2.493 -0.066 -0.108 -0.023
H 0.124 0.781 -4.075 -0.063 -0.095 -0.005
H 0.728 1.926 -3.015 2.662 5.578 0.174
H 2.020 1.375 -1.133 0.001 -0.009 0.027
H 2.343 -0.358 -0.937 -0.006 0.012 -0.004
H 0.512 2.130 0.909 0.000 0.004 -0.004
H -1.612 1.159 2.174 0.001 -0.004 0.002
H -0.884 -1.031 3.148 -0.005 -0.002 0.004
H 0.625 -0.141 2.953 -0.009 -0.006 -0.004
H -0.226 -2.577 1.524 -0.005 -0.008 -0.002
H 1.297 -1.726 1.287 0.005 0.000 -0.003
H -0.405 -1.675 -0.815 0.004 0.003 0.004
H -2.206 0.174 -0.212 0.011 -0.007 0.012
H -2.329 -1.143 0.994 0.002 0.000 -0.003

C#C[C@@H]1C=CCC[C@@H]1c1ccccc1

28
positions, forces
C -2.572 -0.773 1.420 -0.014 0.010 0.013
C -1.618 -1.116 0.769 0.002 -0.003 -0.002
C -0.445 -1.544 0.000 0.010 -0.012 -0.019
C 0.182 -2.761 0.642 -0.011 -0.013 0.000
C 1.339 -2.721 1.302 0.012 0.027 0.004
C 2.131 -1.464 1.516 0.021 -0.009 -0.032
C 1.323 -0.219 1.173 -0.016 -0.015 0.008
C 0.602 -0.416 -0.156 -0.004 0.002 0.023
C -0.004 0.834 -0.743 0.000 0.023 -0.044
C -0.131 0.947 -2.127 -0.002 0.005 -0.046
C -0.708 2.071 -2.707 0.028 -0.053 0.109
C -1.169 3.106 -1.901 -0.108 0.225 0.086
C -1.047 3.006 -0.519 -1.217 2.728 2.167
C -0.469 1.878 0.055 -0.078 0.162 0.193
H -3.418 -0.466 1.984 0.002 -0.002 -0.002
H -0.795 -1.818 -1.000 0.002 0.004 0.009
H -0.363 -3.693 0.553 0.001 0.006 -0.005
H 1.738 -3.638 1.716 0.001 -0.013 0.003
H 2.470 -1.423 2.552 0.001 0.002 0.013
H 3.039 -1.501 0.904 -0.021 0.000 0.011
H 1.970 0.657 1.125 0.009 0.010 -0.003
H 0.585 -0.039 1.959 0.002 0.003 0.000
H 1.333 -0.796 -0.877 -0.002 0.006 -0.005
H 0.234 0.146 -2.759 0.001 0.001 0.003
H -0.794 2.140 -3.781 -0.007 0.014 -0.018
H -1.616 3.984 -2.345 0.009 -0.016 -0.005
H -1.474 3.967 0.241 1.376 -3.086 -2.448
H -0.390 1.812 1.131 0.006 -0.010 -0.011

C/C=C\[C@@H]1C[C@H]1N

18
positions, forces
C -0.690 -2.011 -1.539 -0.011 -0.015 -0.035
C 0.024 -0.774 -1.979 0.021 0.023 -0.015
C 0.534 0.156 -1.165 -0.013 -0.053 -0.018
C 0.482 0.109 0.321 0.056 0.163 -0.113
C -0.828 0.301 1.050 -0.083 0.166 -0.048
C 0.224 1.367 1.092 -0.532 2.770 -1.698
N 0.929 1.526 2.335 -0.129 0.089 -0.290
H -0.129 -2.901 -1.825 -0.004 0.004 0.001
H -0.831 -2.028 -0.462 -0.003 -0.004 0.031
H -1.668 -2.085 -2.018 0.001 -0.002 0.006
H 0.142 -0.635 -3.048 -0.006 -0.002 0.021
H 1.043 1.005 -1.610 -0.004 0.008 0.022
H 1.172 -0.569 0.807 0.026 0.017 0.003
H -0.978 -0.263 1.959 -0.002 0.012 0.017
H -1.707 0.478 0.448 0.019 -0.019 0.008
H -0.010 2.423 0.366 0.679 -3.141 2.100
H 0.417 2.129 2.964 -0.025 -0.001 0.009
H 1.835 1.948 2.182 0.010 -0.015 -0.001

CC/C=C/[C@@H]1C[C@H]1C1CCC1

29
positions, forces
C -3.438 2.353 -2.743 -0.003 0.030 0.023
C -2.508 2.471 -1.537 -0.018 -0.024 -0.009
C -1.928 1.147 -1.146 -0.025 0.010 -0.001
C -0.624 0.866 -1.139 0.015 0.008 0.012
C -0.016 -0.424 -0.742 0.028 -0.034 -0.038
C -0.762 -1.428 0.088 0.029 -0.026 -0.019
C 0.381 -0.662 0.697 0.923 -2.639 -2.300
C 1.665 -1.353 1.016 0.021 -0.100 -0.082
C 1.882 -1.922 2.439 -0.002 0.015 -0.024
C 3.362 -1.493 2.333 -0.016 0.009 0.010
C 2.945 -0.508 1.219 0.009 -0.012 -0.006
H -2.895 1.990 -3.613 0.011 -0.009 -0.012
H -3.882 3.316 -2.992 0.003 -0.009 -0.001
H -4.248 1.652 -2.540 -0.005 -0.005 0.003
H -1.699 3.169 -1.755 0.010 0.015 -0.003
H -3.068 2.887 -0.696 0.006 -0.006 -0.004
H -2.638 0.371 -0.874 -0.002 -0.001 0.002
H 0.073 1.646 -1.434 0.005 -0.002 0.000
H 0.680 -0.838 -1.464 -0.012 -0.008 -0.002
H -0.599 -2.474 -0.126 -0.001 -0.004 -0.011
H -1.763 -1.181 0.407 -0.005 0.005 0.011
H 0.122 0.066 1.328 -0.991 2.762 2.391
H 1.855 -2.135 0.275 0.013 0.019 0.030
H 1.656 -2.972 2.612 0.000 -0.003 0.005
H 1.349 -1.316 3.172 0.004 0.001 0.014
H 3.840 -1.086 3.221 0.003 -0.003 0.002
H 3.977 -2.299 1.936 0.006 -0.002 -0.005
H 2.692 0.469 1.633 0.005 0.005 0.005
H 3.612 -0.374 0.370 -0.008 0.008 0.006

C=C(/C=C\CC(C)=O)CF

21
positions, forces
C 2.308 1.029 -2.032 -0.010 -0.011 0.015
C 1.566 0.371 -1.127 0.024 0.012 -0.019
C 0.219 -0.064 -1.502 -0.130 -0.025 -0.095
C -0.745 -0.672 -0.791 -2.140 -0.483 -1.213
C -0.739 -1.083 0.657 -0.103 -0.018 -0.052
C -1.293 0.049 1.509 -0.042 0.032 0.019
C -2.787 0.232 1.504 0.014 -0.028 0.001
O -0.562 0.773 2.149 0.019 -0.005 -0.004
C 2.143 0.129 0.233 0.019 0.008 0.028
F 2.354 -1.240 0.428 -0.001 -0.004 0.000
H 1.927 1.245 -3.020 0.000 0.002 0.004
H 3.307 1.368 -1.796 -0.010 -0.002 0.000
H -0.027 0.153 -2.536 0.018 -0.002 0.024
H -1.762 -0.887 -1.375 2.322 0.505 1.328
H -1.384 -1.956 0.773 0.014 0.006 0.002
H 0.254 -1.337 1.009 0.012 0.002 -0.022
H -3.174 0.190 0.487 0.003 -0.001 -0.008
H -3.051 1.176 1.970 0.000 0.007 0.011
H -3.244 -0.589 2.060 0.002 0.008 -0.008
H 3.112 0.617 0.321 -0.009 -0.005 -0.009
H 1.485 0.474 1.028 -0.004 0.001 -0.001